Conformers (calculated, isolated molecules, atoms numbered as in the SMILES, hydrogens last, from a machine-learned potential, ±0.1 kcal/mol)

O=C(CC1CCC1)OCc1ccccc1

conformer: shape | relative energy (kcal/mol)
1: O1-C2-C3-C4 -80°; C2-C3-C4-C5 -170°; O1-C2-O8-C9 9°; C2-O8-C9-C10 84°; O8-C9-C10-C11 83° | 0.00
2: O1-C2-C3-C4 -106°; C2-C3-C4-C5 58°; O1-C2-O8-C9 11°; C2-O8-C9-C10 77°; O8-C9-C10-C11 70° | 0.12
3: O1-C2-C3-C4 -15°; C2-C3-C4-C5 -71°; O1-C2-O8-C9 -4°; C2-O8-C9-C10 -86°; O8-C9-C10-C11 -85° | 0.50
4: O1-C2-C3-C4 -4°; C2-C3-C4-C5 -176°; O1-C2-O8-C9 1°; C2-O8-C9-C10 88°; O8-C9-C10-C11 88° | 0.52
5: O1-C2-C3-C4 4°; C2-C3-C4-C5 -68°; O1-C2-O8-C9 3°; C2-O8-C9-C10 87°; O8-C9-C10-C11 82° | 0.56

O=C(C[C@@H]1CO1)OCCc1ccccc1

1: O1-C2-C3-C4 -66°; C2-C3-C4-C5 33°; O1-C2-O7-C8 2°; C2-O7-C8-C9 83°; O7-C8-C9-C10 65° | 0.00
2: O1-C2-C3-C4 116°; C2-C3-C4-C5 -93°; O1-C2-O7-C8 -1°; C2-O7-C8-C9 -75°; O7-C8-C9-C10 -53° | 0.41
3: O1-C2-C3-C4 3°; C2-C3-C4-C5 -95°; O1-C2-O7-C8 1°; C2-O7-C8-C9 83°; O7-C8-C9-C10 179° | 0.56
4: O1-C2-C3-C4 23°; C2-C3-C4-C5 152°; O1-C2-O7-C8 1°; C2-O7-C8-C9 82°; O7-C8-C9-C10 179° | 0.66
5: O1-C2-C3-C4 -3°; C2-C3-C4-C5 -96°; O1-C2-O7-C8 1°; C2-O7-C8-C9 174°; O7-C8-C9-C10 -65° | 0.92

O=C(C[C@@H]1CO1)OCOC(F)(F)F

1: O1-C2-C3-C4 26°; C2-C3-C4-C5 150°; O1-C2-O7-C8 3°; C2-O7-C8-O9 82°; O7-C8-O9-C10 85° | 0.00
2: O1-C2-C3-C4 7°; C2-C3-C4-C5 -94°; O1-C2-O7-C8 4°; C2-O7-C8-O9 82°; O7-C8-O9-C10 81° | 0.13
3: O1-C2-C3-C4 1°; C2-C3-C4-C5 -94°; O1-C2-O7-C8 6°; C2-O7-C8-O9 106°; O7-C8-O9-C10 -82° | 0.32
4: O1-C2-C3-C4 34°; C2-C3-C4-C5 149°; O1-C2-O7-C8 -1°; C2-O7-C8-O9 -175°; O7-C8-O9-C10 -90° | 1.39
5: O1-C2-C3-C4 -3°; C2-C3-C4-C5 -95°; O1-C2-O7-C8 0°; C2-O7-C8-O9 -179°; O7-C8-O9-C10 -91° | 1.41

O=C(C[C@@H]1CO1)OCc1ccc([N+](=O)[O-])cc1

1: O1-C2-C3-C4 32°; C2-C3-C4-C5 151°; O1-C2-O7-C8 1°; C2-O7-C8-C9 86°; O7-C8-C9-C10 84° | 0.00
2: O1-C2-C3-C4 -7°; C2-C3-C4-C5 -94°; O1-C2-O7-C8 -2°; C2-O7-C8-C9 -84°; O7-C8-C9-C10 -80° | 0.08
3: O1-C2-C3-C4 8°; C2-C3-C4-C5 -92°; O1-C2-O7-C8 3°; C2-O7-C8-C9 84°; O7-C8-C9-C10 -98° | 0.09
4: O1-C2-C3-C4 105°; C2-C3-C4-C5 -87°; O1-C2-O7-C8 -5°; C2-O7-C8-C9 -82°; O7-C8-C9-C10 101° | 0.32
5: O1-C2-C3-C4 -154°; C2-C3-C4-C5 132°; O1-C2-O7-C8 6°; C2-O7-C8-C9 154°; O7-C8-C9-C10 -34° | 0.38

O=C(CCCO)OC[C@@H]1CO1

1: O1-C2-C3-C4 23°; C2-C3-C4-C5 77°; C3-C4-C5-O6 -52°; C4-C5-O6-H18 -48°; O1-C2-O7-C8 0°; hydrogen bond O6-H···O1 2.30 Å | 0.00
2: O1-C2-C3-C4 -81°; C2-C3-C4-C5 49°; C3-C4-C5-O6 49°; C4-C5-O6-H18 -79°; O1-C2-O7-C8 0°; hydrogen bond O6-H···O1 2.14 Å | 0.08
3: O1-C2-C3-C4 81°; C2-C3-C4-C5 -50°; C3-C4-C5-O6 -49°; C4-C5-O6-H18 80°; O1-C2-O7-C8 -1°; hydrogen bond O6-H···O1 2.15 Å | 0.56
4: O1-C2-C3-C4 80°; C2-C3-C4-C5 -68°; C3-C4-C5-O6 75°; C4-C5-O6-H18 -70°; O1-C2-O7-C8 -1°; hydrogen bond O6-H···O1 1.99 Å | 0.67
5: O1-C2-C3-C4 13°; C2-C3-C4-C5 69°; C3-C4-C5-O6 59°; C4-C5-O6-H18 -178°; O1-C2-O7-C8 2° | 1.22